# Calculated reaction energies (isolated molecules, 298.15 K, ±0.03 eV)

{"reaction": "N#CC(N)C(=O)OCS + methane (C) → CC(=O)OCS + N#CCN", "heat_of_reaction_ev": -0.050}
{"reaction": "N#CC(N)C(=O)OCS + water (O) → NC(=O)C(N)C(=O)OCS", "heat_of_reaction_ev": -1.039}
{"reaction": "N#CC(N)C(=O)OCS + water (O) → N#CC(N)C(=O)O + OCS", "heat_of_reaction_ev": 0.152}
{"reaction": "N#CC(N)C(=O)OCS + chlorine (ClCl) → N#CC(N)(Cl)C(=O)OCS + hydrogen chloride (Cl)", "heat_of_reaction_ev": -1.160}